Relaxed molecules: calculated positions (Å); atoms in the order of the SMILES, hydrogens last

CSCOCOC[C@H]1CO1:

Bonds of each atom but hydrogen, with their lengths:
C1: S2 1.806, H11 1.086, H12 1.088, H13 1.087
S2: C1 1.806, C3 1.804
C3: S2 1.804, O4 1.418, H14 1.085, H15 1.091
O4: C3 1.418, C5 1.398
C5: O4 1.398, O6 1.399, H16 1.090, H17 1.092
O6: C5 1.399, C7 1.418
C7: O6 1.418, C8 1.491, H18 1.092, H19 1.096
C8: C7 1.491, C9 1.461, O10 1.428, H20 1.083
C9: C8 1.461, O10 1.430, H21 1.080, H22 1.083
O10: C8 1.428, C9 1.430

Angles: C1–S2–C3 101°, S2–C3–O4 116°, C3–O4–C5 115°, O4–C5–O6 113°, C5–O6–C7 113°, O6–C7–C8 107°, C7–C8–C9 121°, C7–C8–O10 115°, C9–C8–O10 59°, C8–C9–O10 59°, C8–O10–C9 61°

C1: at (2.823, -0.177, -0.419)
S2: at (2.367, 0.592, -1.988)
C3: at (0.581, 0.338, -1.990)
O4: at (-0.206, 1.444, -1.579)
C5: at (0.075, 1.909, -0.291)
O6: at (-0.043, 0.915, 0.687)
C7: at (-1.356, 0.391, 0.799)
C8: at (-1.260, -0.889, 1.558)
C9: at (-2.175, -1.992, 1.276)
O10: at (-0.828, -2.017, 0.796)
H11: at (2.432, 0.375, 0.431)
H12: at (3.910, -0.179, -0.385)
H13: at (2.463, -1.202, -0.383)
H14: at (0.286, 0.154, -3.018)
H15: at (0.368, -0.541, -1.380)
H16: at (1.103, 2.265, -0.223)
H17: at (-0.632, 2.724, -0.122)
H18: at (-1.775, 0.194, -0.190)
H19: at (-2.003, 1.105, 1.322)
H20: at (-0.809, -0.825, 2.541)
H21: at (-2.398, -2.711, 2.051)
H22: at (-2.928, -1.869, 0.507)

CC#CCCCC(F)F:

Bonds of each atom but hydrogen, with their lengths:
C1: C2 1.460, H10 1.087, H11 1.089, H12 1.088
C2: C1 1.460, C3 1.208
C3: C2 1.208, C4 1.463
C4: C3 1.463, C5 1.530, H13 1.092, H14 1.091
C5: C4 1.530, C6 1.521, H15 1.089, H16 1.093
C6: C5 1.521, C7 1.500, H17 1.091, H18 1.091
C7: C6 1.500, F8 1.361, F9 1.364, H19 1.090
F8: C7 1.361
F9: C7 1.364

Triple bond: C2#C3

Angles: C1–C2–C3 179°, C2–C3–C4 178°, C3–C4–C5 113°, C4–C5–C6 112°, C5–C6–C7 112°, C6–C7–F8 110°, C6–C7–F9 110°, F8–C7–F9 107°

C1: at (-3.312, 1.193, 0.781)
C2: at (-2.283, 0.209, 0.458)
C3: at (-1.441, -0.616, 0.195)
C4: at (-0.395, -1.583, -0.137)
C5: at (0.839, -0.926, -0.759)
C6: at (1.509, 0.053, 0.193)
C7: at (2.674, 0.749, -0.445)
F8: at (3.254, 1.606, 0.439)
F9: at (3.632, -0.154, -0.802)
H10: at (-2.949, 2.203, 0.607)
H11: at (-4.198, 1.040, 0.167)
H12: at (-3.605, 1.113, 1.826)
H13: at (-0.103, -2.122, 0.767)
H14: at (-0.798, -2.326, -0.827)
H15: at (1.547, -1.703, -1.044)
H16: at (0.541, -0.407, -1.673)
H17: at (0.797, 0.815, 0.512)
H18: at (1.874, -0.459, 1.084)
H19: at (2.415, 1.318, -1.338)

Cc1ccc(/C=C/C=C/B(O)O)cc1:

Bonds of each atom but hydrogen, with their lengths:
C1: C2 1.502, H15 1.088, H16 1.090, H17 1.089
C2: C1 1.502, C3 1.398, C14 1.391
C3: C2 1.398, C4 1.384, H18 1.082
C4: C3 1.384, C5 1.403, H19 1.080
C5: C4 1.403, C6 1.461, C13 1.395
C6: C5 1.461, C7 1.346, H20 1.087
C7: C6 1.346, C8 1.446, H21 1.084
C8: C7 1.446, C9 1.348, H22 1.089
C9: C8 1.348, B10 1.562, H23 1.089
B10: C9 1.562, O11 1.363, O12 1.364
O11: B10 1.363, H24 0.955
O12: B10 1.364, H25 0.955
C13: C5 1.395, C14 1.391, H26 1.083
C14: C2 1.391, C13 1.391, H27 1.082

Double bonds: C6=C7, C8=C9
Aromatic bonds: C2:C3, C2:C14, C3:C4, C4:C5, C5:C13, C13:C14

Angles: C1–C2–C3 121°, C1–C2–C14 121°, C3–C2–C14 118°, C2–C3–C4 121°, C3–C4–C5 121°, C4–C5–C6 123°, C4–C5–C13 118°, C6–C5–C13 119°, C5–C6–C7 127°, C6–C7–C8 123°, C7–C8–C9 125°, C8–C9–B10 125°, C9–B10–O11 124°, C9–B10–O12 122°, O11–B10–O12 115°, C5–C13–C14 121°, C2–C14–C13 121°

C1: at (3.262, -3.343, 2.429)
C2: at (2.356, -2.283, 1.870)
C3: at (1.693, -2.483, 0.655)
C4: at (0.847, -1.522, 0.130)
C5: at (0.632, -0.311, 0.805)
C6: at (-0.244, 0.741, 0.296)
C7: at (-0.920, 0.740, -0.868)
C8: at (-1.767, 1.838, -1.279)
C9: at (-2.456, 1.889, -2.436)
B10: at (-3.368, 3.078, -2.877)
O11: at (-3.622, 4.167, -2.097)
O12: at (-3.978, 3.099, -4.097)
C13: at (1.294, -0.114, 2.017)
C14: at (2.143, -1.083, 2.541)
H15: at (3.800, -2.979, 3.302)
H16: at (2.692, -4.223, 2.727)
H17: at (3.992, -3.662, 1.687)
H18: at (1.845, -3.409, 0.117)
H19: at (0.351, -1.714, -0.810)
H20: at (-0.345, 1.611, 0.939)
H21: at (-0.849, -0.100, -1.549)
H22: at (-1.823, 2.667, -0.575)
H23: at (-2.349, 1.030, -3.096)
H24: at (-3.197, 4.124, -1.243)
H25: at (-3.776, 2.328, -4.624)
H26: at (1.144, 0.814, 2.554)
H27: at (2.645, -0.901, 3.482)

C/N=C(/COc1ccccc1)c1ccc(Cl)cc1:

Bonds of each atom but hydrogen, with their lengths:
C1: N2 1.452, H19 1.091, H20 1.092, H21 1.088
N2: C1 1.452, C3 1.273
C3: N2 1.273, C4 1.514, C12 1.490
C4: C3 1.514, O5 1.417, H22 1.090, H23 1.089
O5: C4 1.417, C6 1.367
C6: O5 1.367, C7 1.392, C11 1.394
C7: C6 1.392, C8 1.395, H24 1.080
C8: C7 1.395, C9 1.387, H25 1.082
C9: C8 1.387, C10 1.394, H26 1.079
C10: C9 1.394, C11 1.386, H27 1.080
C11: C6 1.394, C10 1.386, H28 1.081
C12: C3 1.490, C13 1.394, C18 1.395
C13: C12 1.394, C14 1.389, H29 1.081
C14: C13 1.389, C15 1.388, H30 1.080
C15: C14 1.388, Cl16 1.731, C17 1.389
Cl16: C15 1.731
C17: C15 1.389, C18 1.389, H31 1.080
C18: C12 1.395, C17 1.389, H32 1.082

Double bond: N2=C3
Aromatic bonds: C6:C7, C6:C11, C7:C8, C8:C9, C9:C10, C10:C11, C12:C13, C12:C18, C13:C14, C14:C15, C15:C17, C17:C18

Angles: C1–N2–C3 120°, N2–C3–C4 117°, N2–C3–C12 127°, C4–C3–C12 116°, C3–C4–O5 113°, C4–O5–C6 117°, O5–C6–C7 124°, O5–C6–C11 115°, C7–C6–C11 120°, C6–C7–C8 119°, C7–C8–C9 121°, C8–C9–C10 119°, C9–C10–C11 120°, C6–C11–C10 120°, C3–C12–C13 120°, C3–C12–C18 120°, C13–C12–C18 119°, C12–C13–C14 121°, C13–C14–C15 119°, C14–C15–Cl16 119°, C14–C15–C17 121°, Cl16–C15–C17 119°, C15–C17–C18 119°, C12–C18–C17 121°

C1: at (2.841, 1.452, -1.116)
N2: at (1.971, 0.456, -1.716)
C3: at (0.721, 0.461, -1.475)
C4: at (-0.124, -0.553, -2.217)
O5: at (-1.133, -1.123, -1.401)
C6: at (-0.720, -1.865, -0.330)
C7: at (0.592, -2.280, -0.122)
C8: at (0.890, -3.041, 1.009)
C9: at (-0.096, -3.384, 1.922)
C10: at (-1.406, -2.965, 1.697)
C11: at (-1.720, -2.209, 0.579)
C12: at (-0.009, 1.361, -0.538)
C13: at (0.306, 1.369, 0.820)
C14: at (-0.390, 2.183, 1.705)
C15: at (-1.405, 2.995, 1.219)
Cl16: at (-2.270, 4.021, 2.312)
C17: at (-1.745, 2.996, -0.128)
C18: at (-1.049, 2.168, -0.999)
H19: at (3.458, 0.966, -0.359)
H20: at (2.317, 2.293, -0.658)
H21: at (3.512, 1.822, -1.888)
H22: at (-0.670, -0.060, -3.021)
H23: at (0.530, -1.307, -2.652)
H24: at (1.379, -2.018, -0.813)
H25: at (1.911, -3.363, 1.168)
H26: at (0.147, -3.972, 2.794)
H27: at (-2.186, -3.225, 2.398)
H28: at (-2.729, -1.870, 0.393)
H29: at (1.089, 0.722, 1.189)
H30: at (-0.152, 2.189, 2.758)
H31: at (-2.543, 3.631, -0.482)
H32: at (-1.318, 2.157, -2.047)

C=C[C@H](OC(C)=N)C(F)F:

Bonds of each atom but hydrogen, with their lengths:
C1: C2 1.329, H11 1.082, H12 1.080
C2: C1 1.329, C3 1.492, H13 1.082
C3: C2 1.492, O4 1.433, C8 1.521, H14 1.089
O4: C3 1.433, C5 1.351
C5: O4 1.351, C6 1.496, N7 1.269
C6: C5 1.496, H15 1.086, H16 1.087, H17 1.089
N7: C5 1.269, H18 1.013
C8: C3 1.521, F9 1.357, F10 1.358, H19 1.086
F9: C8 1.357
F10: C8 1.358

Double bonds: C1=C2, C5=N7

Angles: C1–C2–C3 122°, C2–C3–O4 107°, C2–C3–C8 112°, O4–C3–C8 108°, C3–O4–C5 117°, O4–C5–C6 110°, O4–C5–N7 121°, C6–C5–N7 129°, C3–C8–F9 109°, C3–C8–F10 110°, F9–C8–F10 107°

C1: at (0.922, 0.848, 2.781)
C2: at (0.361, 1.157, 1.616)
C3: at (-0.243, 0.127, 0.721)
O4: at (0.327, 0.304, -0.582)
C5: at (0.306, -0.766, -1.407)
C6: at (0.991, -0.436, -2.695)
N7: at (-0.245, -1.854, -1.056)
C8: at (-1.752, 0.276, 0.603)
F9: at (-2.315, 0.023, 1.811)
F10: at (-2.074, 1.551, 0.264)
H11: at (0.973, -0.177, 3.125)
H12: at (1.334, 1.611, 3.425)
H13: at (0.304, 2.182, 1.275)
H14: at (-0.042, -0.882, 1.078)
H15: at (0.988, -1.292, -3.363)
H16: at (0.486, 0.400, -3.173)
H17: at (2.017, -0.131, -2.497)
H18: at (-0.155, -2.544, -1.792)
H19: at (-2.181, -0.398, -0.133)

C[S@](=O)[C@H](N)C(=O)NCC1CCC1:

Bonds of each atom but hydrogen, with their lengths:
C1: S2 1.790, H14 1.087, H15 1.087, H16 1.088
S2: C1 1.790, O3 1.496, C4 1.843
O3: S2 1.496
C4: S2 1.843, N5 1.433, C6 1.538, H17 1.095
N5: C4 1.433, H18 1.008, H19 1.016
C6: C4 1.538, O7 1.222, N8 1.340
O7: C6 1.222
N8: C6 1.340, C9 1.452, H20 1.012
C9: N8 1.452, C10 1.511, H21 1.091, H22 1.091
C10: C9 1.511, C11 1.545, C13 1.545, H23 1.091
C11: C10 1.545, C12 1.546, H24 1.091, H25 1.088
C12: C11 1.546, C13 1.545, H26 1.087, H27 1.089
C13: C10 1.545, C12 1.545, H28 1.087, H29 1.092

Double bonds: S2=O3, C6=O7

Angles: C1–S2–O3 106°, C1–S2–C4 96°, O3–S2–C4 106°, S2–C4–N5 109°, S2–C4–C6 109°, N5–C4–C6 111°, C4–C6–O7 120°, C4–C6–N8 116°, O7–C6–N8 125°, C6–N8–C9 121°, N8–C9–C10 112°, C9–C10–C11 118°, C9–C10–C13 118°, C11–C10–C13 88°, C10–C11–C12 88°, C11–C12–C13 88°, C10–C13–C12 88°

C1: at (-4.382, -0.973, 1.147)
S2: at (-2.742, -1.575, 0.758)
O3: at (-1.909, -1.290, 1.968)
C4: at (-2.333, -0.247, -0.452)
N5: at (-3.253, -0.304, -1.549)
C6: at (-0.888, -0.433, -0.946)
O7: at (-0.647, -0.380, -2.143)
N8: at (0.031, -0.635, 0.008)
C9: at (1.433, -0.822, -0.322)
C10: at (2.182, 0.489, -0.391)
C11: at (3.718, 0.439, -0.546)
C12: at (3.808, 1.635, 0.429)
C13: at (2.383, 1.288, 0.916)
H14: at (-4.993, -1.007, 0.249)
H15: at (-4.782, -1.641, 1.906)
H16: at (-4.294, 0.036, 1.545)
H17: at (-2.385, 0.671, 0.142)
H18: at (-3.836, 0.517, -1.593)
H19: at (-2.712, -0.369, -2.406)
H20: at (-0.295, -0.738, 0.961)
H21: at (1.871, -1.460, 0.447)
H22: at (1.490, -1.344, -1.278)
H23: at (1.738, 1.120, -1.163)
H24: at (4.123, -0.469, -0.097)
H25: at (4.132, 0.557, -1.545)
H26: at (4.610, 1.631, 1.162)
H27: at (3.821, 2.581, -0.111)
H28: at (1.699, 2.106, 1.127)
H29: at (2.412, 0.617, 1.777)